Relaxed molecules: calculated positions (Å); atoms in no particular order

atom,x (Å),y (Å),z (Å)
N1,1.959,-0.761,4.200
H2,-0.267,-2.220,0.490
N3,0.460,-1.741,-1.933
H4,-4.046,0.009,-1.418
C5,-3.032,1.865,-1.784
H6,-1.741,3.547,-2.128
H7,2.317,1.154,0.074
C8,2.172,0.329,2.041
C9,0.977,-0.519,0.109
H10,2.868,1.039,2.467
H11,1.406,0.175,-1.840
C12,-3.088,0.500,-1.525
H13,1.325,-2.256,-1.833
C14,-1.918,-0.241,-1.400
C15,-0.626,1.744,-1.799
C16,0.611,-0.405,-1.357
H17,0.257,-1.670,-2.922
H18,-1.958,-1.303,-1.206
H19,-3.942,2.439,-1.880
C20,0.414,-1.500,0.923
C21,-1.796,2.487,-1.922
H22,1.263,-1.209,4.771
C23,1.860,0.387,0.688
C24,-0.675,0.378,-1.535
C25,0.722,-1.569,2.274
H26,0.283,-2.344,2.889
C27,1.602,-0.652,2.852
H28,0.335,2.231,-1.912
H29,2.262,0.105,4.614

Bonds of each atom but hydrogen, with their lengths:
N1: H22 1.006, C27 1.399, H29 1.007
N3: H13 1.012, C16 1.463, H17 1.012
C5: C12 1.390, H19 1.080, C21 1.391
C8: H10 1.082, C23 1.390, C27 1.395
C9: C16 1.515, C20 1.394, C23 1.391
C12: H4 1.082, C5 1.390, C14 1.391
C14: C12 1.391, H18 1.080, C24 1.395
C15: C21 1.391, C24 1.392, H28 1.083
C16: N3 1.463, C9 1.515, H11 1.096, C24 1.516
C20: H2 1.082, C9 1.394, C25 1.387
C21: C5 1.391, H6 1.081, C15 1.391
C23: H7 1.084, C8 1.390, C9 1.391
C24: C14 1.395, C15 1.392, C16 1.516
C25: C20 1.387, H26 1.082, C27 1.396
C27: N1 1.399, C8 1.395, C25 1.396

Aromatic bonds: C5:C12, C5:C21, C8:C23, C8:C27, C9:C20, C9:C23, C12:C14, C14:C24, C15:C21, C15:C24, C20:C25, C25:C27

SMILES: Nc1ccc([C@@H](N)c2ccccc2)cc1

Atoms in the order of the SMILES: N1, C27, C25, C20, C9, C16, N3, C24, C15, C21, C5, C12, C14, C23, C8

---

atom,x (Å),y (Å),z (Å)
C1,0.825,-0.126,-0.382
C2,-0.586,-0.095,-0.932
O3,-0.009,-1.251,1.583
H4,1.259,0.873,-0.369
C5,0.895,-0.711,0.999
H6,2.094,-0.995,2.399
H7,-1.033,1.926,-0.386
H8,-1.031,-1.087,-0.864
C9,-1.472,0.935,-0.281
H10,-2.454,0.934,-0.750
F11,-0.479,0.208,-2.291
H12,1.457,-0.735,-1.031
O13,2.126,-0.579,1.528
H14,-1.590,0.703,0.776

Bonds of each atom but hydrogen, with their lengths:
C1: C2 1.515, H4 1.089, C5 1.501, H12 1.092
C2: C1 1.515, H8 1.089, C9 1.507, F11 1.396
O3: C5 1.204
C5: C1 1.501, O3 1.204, O13 1.346
C9: C2 1.507, H7 1.089, H10 1.088, H14 1.089
F11: C2 1.396
O13: C5 1.346, H6 0.966

Double bond: O3=C5

SMILES: C[C@@H](F)CC(=O)O

Atoms in the order of the SMILES: C9, C2, F11, C1, C5, O3, O13

---

atom,x (Å),y (Å),z (Å)
H1,2.328,0.028,1.775
S2,0.090,-0.691,1.190
H3,2.891,1.571,-0.551
Cl4,-4.707,1.090,-3.292
C5,-2.015,1.096,-0.350
Cl6,2.377,-4.617,2.006
C7,1.399,-3.226,2.579
C8,2.202,2.170,0.032
H9,2.557,3.122,0.399
C10,-0.932,0.248,-2.319
C11,-0.870,0.596,-0.973
H12,-2.157,0.132,-4.088
H13,1.155,-3.442,3.617
C14,0.423,0.446,-0.214
C15,0.960,1.752,0.274
H16,-4.088,1.630,-0.580
H17,-0.052,-0.144,-2.812
H18,0.282,2.361,0.860
H19,1.160,-0.039,-0.854
C20,-2.110,0.400,-3.043
C21,1.709,-0.859,1.835
C22,-3.234,0.900,-2.403
H23,0.487,-3.213,1.989
H24,-1.989,1.358,0.698
C25,-3.199,1.249,-1.060
H26,3.165,-1.949,2.853
C27,2.167,-1.964,2.433

Bonds of each atom but hydrogen, with their lengths:
S2: C14 1.837, C21 1.751
Cl4: C22 1.731
C5: C11 1.396, H24 1.081, C25 1.389
Cl6: C7 1.794
C7: Cl6 1.794, H13 1.088, H23 1.086, C27 1.485
C8: H3 1.083, H9 1.080, C15 1.333
C10: C11 1.392, H17 1.082, C20 1.391
C11: C5 1.396, C10 1.392, C14 1.507
C14: S2 1.837, C11 1.507, C15 1.494, H19 1.090
C15: C8 1.333, C14 1.494, H18 1.083
C20: C10 1.391, H12 1.080, C22 1.387
C21: H1 1.083, S2 1.751, C27 1.337
C22: Cl4 1.731, C20 1.387, C25 1.388
C25: C5 1.389, H16 1.080, C22 1.388
C27: C7 1.485, C21 1.337, H26 1.083

Double bonds: C8=C15, C21=C27
Aromatic bonds: C5:C11, C5:C25, C10:C11, C10:C20, C20:C22, C22:C25

SMILES: C=C[C@@H](S/C=C\CCl)c1ccc(Cl)cc1

Atoms in the order of the SMILES: C8, C15, C14, S2, C21, C27, C7, Cl6, C11, C10, C20, C22, Cl4, C25, C5

---

atom,x (Å),y (Å),z (Å)
H1,1.714,-1.377,-0.688
C2,0.778,0.402,0.027
C3,-0.541,0.892,-0.427
O4,2.055,-1.175,1.287
F5,-1.872,-1.046,-0.080
H6,0.289,-1.667,0.317
H7,0.010,1.851,1.286
F8,-2.825,0.720,-0.850
C9,1.168,-1.040,0.191
N10,-0.210,0.907,0.993
F11,-1.494,-0.418,-2.106
H12,1.559,-0.954,2.078
C13,-1.684,0.019,-0.853
H14,-0.555,1.828,-0.970
H15,1.608,1.058,-0.204

Bonds of each atom but hydrogen, with their lengths:
C2: C3 1.479, C9 1.503, N10 1.471, H15 1.083
C3: C2 1.479, N10 1.458, C13 1.500, H14 1.082
O4: C9 1.416, H12 0.959
F5: C13 1.329
F8: C13 1.339
C9: H1 1.088, C2 1.503, O4 1.416, H6 1.087
N10: C2 1.471, C3 1.458, H7 1.013
F11: C13 1.341
C13: C3 1.500, F5 1.329, F8 1.339, F11 1.341

SMILES: OC[C@@H]1N[C@@H]1C(F)(F)F

Atoms in the order of the SMILES: O4, C9, C2, N10, C3, C13, F8, F11, F5

---

atom,x (Å),y (Å),z (Å)
H1,-1.324,-1.211,0.068
H2,0.201,-1.161,1.869
H3,1.604,-1.360,0.806
H4,-1.017,2.076,1.191
C5,0.638,-0.867,0.916
H6,0.791,0.020,-1.747
C7,0.108,1.161,-0.077
H8,-0.032,-2.066,-0.782
C9,-0.105,0.099,-1.133
H10,-0.958,0.323,-1.767
O11,0.880,0.550,0.924
C12,-0.291,-1.145,-0.266
H13,0.666,2.037,-0.410
O14,-1.161,1.542,0.406

Bonds of each atom but hydrogen, with their lengths:
C5: H2 1.089, H3 1.090, O11 1.438, C12 1.529
C7: C9 1.513, O11 1.404, H13 1.091, O14 1.410
C9: H6 1.089, C7 1.513, H10 1.086, C12 1.528
O11: C5 1.438, C7 1.404
C12: H1 1.088, C5 1.529, H8 1.087, C9 1.528
O14: H4 0.960, C7 1.410

SMILES: O[C@@H]1CCCO1

Atoms in the order of the SMILES: O14, C7, C9, C12, C5, O11

---

atom,x (Å),y (Å),z (Å)
H1,1.529,2.533,-2.785
H2,0.752,0.088,-2.243
H3,-1.002,2.038,-2.628
H4,-1.700,-4.004,3.335
H5,2.502,2.536,-1.312
C6,1.513,2.750,-1.716
C7,0.442,1.914,-1.021
C8,0.721,0.445,-1.216
H9,0.466,2.121,0.050
C10,-2.059,-2.579,1.735
H11,-1.714,1.671,-1.055
C12,0.907,-0.410,-0.247
H13,1.312,3.814,-1.593
C14,1.084,-1.259,0.742
H15,-1.162,3.313,-1.420
H16,2.081,-1.446,1.119
O17,-1.260,-1.780,0.978
C18,0.037,-2.914,2.397
H19,-3.111,-2.523,1.525
C20,-1.323,-3.296,2.619
C21,0.019,-1.994,1.392
C22,-0.945,2.254,-1.560
H23,0.913,-3.272,2.907

Bonds of each atom but hydrogen, with their lengths:
C6: H1 1.091, H5 1.090, C7 1.526, H13 1.090
C7: C6 1.526, C8 1.508, H9 1.091, C22 1.526
C8: H2 1.088, C7 1.508, C12 1.306
C10: O17 1.360, H19 1.074, C20 1.355
C12: C8 1.306, C14 1.315
C14: C12 1.315, H16 1.082, C21 1.448
O17: C10 1.360, C21 1.361
C18: C20 1.430, C21 1.363, H23 1.075
C20: H4 1.075, C10 1.355, C18 1.430
C21: C14 1.448, O17 1.361, C18 1.363
C22: H3 1.091, C7 1.526, H11 1.089, H15 1.090

Double bonds: C8=C12, C12=C14
Aromatic bonds: C10:O17, C10:C20, O17:C21, C18:C20, C18:C21

SMILES: CC(C)C=C=Cc1ccco1

Atoms in the order of the SMILES: C6, C7, C22, C8, C12, C14, C21, C18, C20, C10, O17